Effects of one substituent, computed (isolated molecules, 298.15 K, machine-learned potential, ±2 kJ/mol)

Bond dissociation enthalpy

substituent: molecule, product, bond dissociation enthalpy (kJ/mol)
- H: CC(=O)N(C)CN(C)C, C[C]=O + C[N]CN(C)C, 378.4
- vinyl: C=CCC(=O)N(C)CN(C)C, C=CC[C]=O + C[N]CN(C)C, 378.7
- fluoro: CN(C)CN(C)C(=O)CF, C[N]CN(C)C + O=[C]CF, 381.4
- aminomethyl: CN(C)CN(C)C(=O)CCN, C[N]CN(C)C + NCC[C]=O, 384.7
- trifluoromethyl: CN(C)CN(C)C(=O)CC(F)(F)F, C[N]CN(C)C + O=[C]CC(F)(F)F, 385.0
- phenyl: CN(C)CN(C)C(=O)Cc1ccccc1, C[N]CN(C)C + O=[C]Cc1ccccc1, 385.4
- formyl: CN(C)CN(C)C(=O)CC=O, C[N]CN(C)C + O=[C]CC=O, 386.6
- cyano: CN(C)CN(C)C(=O)CC#N, C[N]CN(C)C + N#CC[C]=O, 394.5

- H: C[Si](C)(C)Cc1ccccc1, [CH2][Si](C)(C)C + [c]1ccccc1, 428.5
- methoxymethyl: COCc1cccc(C[Si](C)(C)C)c1, COCc1c[c]ccc1 + [CH2][Si](C)(C)C, 430.5
- oxiranyl: C[Si](C)(C)Cc1cccc(C2CO2)c1, [CH2][Si](C)(C)C + [c]1cccc(C2CO2)c1, 430.6
- phenoxy: C[Si](C)(C)Cc1cccc(Oc2ccccc2)c1, [CH2][Si](C)(C)C + [c]1cccc(Oc2ccccc2)c1, 432.1
- cyano: C[Si](C)(C)Cc1cccc(C#N)c1, [CH2][Si](C)(C)C + N#Cc1c[c]ccc1, 434.6
- methylsulfonyl: C[Si](C)(C)Cc1cccc(S(C)(=O)=O)c1, [CH2][Si](C)(C)C + CS(=O)(=O)c1c[c]ccc1, 434.9

Proton affinity

substituent: molecule, product, proton affinity (kJ/mol)
- formyl: CS(=O)(=O)COC(=O)C(O)C=O, CS(=O)(=O)COC(=O)C([OH2+])C=O, 812.7
- hydroxymethyl: CS(=O)(=O)COC(=O)C(O)CO, CS(=O)(=O)COC(=O)C([OH2+])CO, 823.5
- methyl: CC(O)C(=O)OCS(C)(=O)=O, CC([OH2+])C(=O)OCS(C)(=O)=O, 825.1
- vinyl: C=CC(O)C(=O)OCS(C)(=O)=O, C=CC([OH2+])C(=O)OCS(C)(=O)=O, 825.4
- ethyl: CCC(O)C(=O)OCS(C)(=O)=O, CCC([OH2+])C(=O)OCS(C)(=O)=O, 827.3
- phenyl: CS(=O)(=O)COC(=O)C(O)c1ccccc1, CS(=O)(=O)COC(=O)C([OH2+])c1ccccc1, 828.6
- isopropyl: CC(C)C(O)C(=O)OCS(C)(=O)=O, CC(C)C([OH2+])C(=O)OCS(C)(=O)=O, 829.2
- acetyl: CC(=O)C(O)C(=O)OCS(C)(=O)=O, CC(=O)C([OH2+])C(=O)OCS(C)(=O)=O, 830.9